**Conformers (computed, isolated molecules, atoms numbered as in the SMILES, hydrogens last, ±0.4 kJ/mol)**

C#CCC[C@@H](F)C1CCC1:

conformer,shape,relative energy (kJ/mol)
1,C2-C3-C4-C5 65°; C3-C4-C5-F6 62°; C4-C5-C7-C8 -170°,0.0
2,C2-C3-C4-C5 65°; C3-C4-C5-F6 62°; C4-C5-C7-C8 175°,0.6
3,C2-C3-C4-C5 178°; C3-C4-C5-F6 58°; C4-C5-C7-C8 -65°,1.8
4,C2-C3-C4-C5 -58°; C3-C4-C5-F6 177°; C4-C5-C7-C8 -167°,3.2
5,C2-C3-C4-C5 65°; C3-C4-C5-F6 60°; C4-C5-C7-C8 -172°,4.4

CC(=O)[C@@H]1CCC[C@@]2(SC3CCOCC3)CCC[C@H]12:

conformer,shape,relative energy (kJ/mol)
1,C1-C2-C4-C5 -177°; C7-C8-S9-C10 59°; C8-S9-C10-C11 -105°; C2 on C4 axial; S9 on C8 axial; C16 on C8 equatorial; C18 on C19 equatorial; S9 on C10 axial,0.0
2,C1-C2-C4-C5 -172°; C7-C8-S9-C10 94°; C8-S9-C10-C11 -62°; C2 on C4 axial; S9 on C8 axial; C16 on C8 equatorial; C18 on C19 equatorial; S9 on C10 axial,5.0
3,C1-C2-C4-C5 -2°; C7-C8-S9-C10 40°; C8-S9-C10-C11 -175°; C2 on C4 axial; S9 on C8 axial; C16 on C8 equatorial; C18 on C19 equatorial; S9 on C10 axial,6.8
4,C1-C2-C4-C5 10°; C7-C8-S9-C10 64°; C8-S9-C10-C11 -121°,23.1
5,C1-C2-C4-C5 5°; C7-C8-S9-C10 40°; C8-S9-C10-C11 179°,26.3

CC(=O)[C@@H]1CCC[C@]2(SC3CCOCC3)CCC[C@@H]12:

conformer,shape,relative energy (kJ/mol)
1,C1-C2-C4-C5 -90°; C7-C8-S9-C10 -93°; C8-S9-C10-C11 -175°; C2 on C4 equatorial; S9 on C8 axial; C16 on C8 equatorial; C18 on C19 equatorial; S9 on C10 equatorial,0.0
2,C1-C2-C4-C5 -89°; C7-C8-S9-C10 -63°; C8-S9-C10-C11 112°; C2 on C4 equatorial; S9 on C8 axial; C16 on C8 equatorial; C18 on C19 equatorial; S9 on C10 axial,0.4
3,C1-C2-C4-C5 -91°; C7-C8-S9-C10 -70°; C8-S9-C10-C11 127°; C2 on C4 equatorial; S9 on C8 axial; C16 on C8 equatorial; C18 on C19 equatorial; S9 on C10 axial,0.5
4,C1-C2-C4-C5 48°; C7-C8-S9-C10 -91°; C8-S9-C10-C11 -178°; C2 on C4 equatorial; S9 on C8 axial; C16 on C8 equatorial; C18 on C19 equatorial; S9 on C10 equatorial,6.5
5,C1-C2-C4-C5 52°; C7-C8-S9-C10 -52°; C8-S9-C10-C11 84°; C2 on C4 equatorial; S9 on C8 axial; C16 on C8 equatorial; C18 on C19 equatorial; S9 on C10 equatorial,18.3

CC(=O)[C@@H]1CCC[C@]2(SC3CCOCC3)CCC[C@H]12:

conformer,shape,relative energy (kJ/mol)
1,C1-C2-C4-C5 -168°; C7-C8-S9-C10 -59°; C8-S9-C10-C11 103°; C2 on C4 equatorial; S9 on C8 axial; C16 on C8 equatorial; C18 on C19 axial; S9 on C10 equatorial,0.0
2,C1-C2-C4-C5 21°; C7-C8-S9-C10 173°; C8-S9-C10-C11 140°; C2 on C4 equatorial; S9 on C8 axial; C16 on C8 equatorial; C18 on C19 axial; S9 on C10 equatorial,2.4
3,C1-C2-C4-C5 -174°; C7-C8-S9-C10 -153°; C8-S9-C10-C11 -68°; C2 on C4 equatorial; S9 on C8 axial; C16 on C8 equatorial; C18 on C19 axial; S9 on C10 equatorial,5.5
4,C1-C2-C4-C5 20°; C7-C8-S9-C10 155°; C8-S9-C10-C11 -171°; C2 on C4 equatorial; S9 on C8 axial; C16 on C8 equatorial; C18 on C19 axial; S9 on C10 equatorial,6.6
5,C1-C2-C4-C5 22°; C7-C8-S9-C10 -89°; C8-S9-C10-C11 70°; C2 on C4 equatorial; S9 on C8 axial; C16 on C8 equatorial; C18 on C19 axial; S9 on C10 equatorial,10.5

Nc1cccc(NC(=O)[C@@H]2CCCCc3ccccc32)c1:

conformer,shape,relative energy (kJ/mol)
1,H22-N1-C2-C3 -27°; C5-C6-N7-C8 174°; C6-N7-C8-O9 2°; N7-C8-C10-C11 151°,0.0
2,H22-N1-C2-C3 -26°; C5-C6-N7-C8 -1°; C6-N7-C8-O9 2°; N7-C8-C10-C11 151°,3.3
3,H22-N1-C2-C3 28°; C5-C6-N7-C8 166°; C6-N7-C8-O9 7°; N7-C8-C10-C11 -163°,17.7

C=C[C@@H]1CCCC[C@@H]1Br:

conformer,shape,relative energy (kJ/mol)
1,C1-C2-C3-C4 -122°; C2 on C3 equatorial; Br9 on C8 axial,0.0
2,C1-C2-C3-C4 0°; C2 on C3 equatorial; Br9 on C8 axial,2.6
3,C1-C2-C3-C4 137°; C2 on C3 equatorial; Br9 on C8 axial,6.8
4,C1-C2-C3-C4 -114°; C2 on C3 axial; Br9 on C8 equatorial,6.9
5,C1-C2-C3-C4 -15°; C2 on C3 axial; Br9 on C8 equatorial,7.3